Computed geometry and vibrations of CS[C@@H]1C=CCC[C@H]1c1ccc(C#N)cc1, C14H15NS (isolated molecules, Å, at the energy minimum)

31
CS[C@@H]1C=CCC[C@H]1c1ccc(C#N)cc1
C 2.638 -1.840 0.767
S 1.789 -1.722 -0.818
C 1.364 0.049 -0.848
C 2.600 0.900 -0.789
C 2.705 2.004 -0.045
C 1.570 2.557 0.765
C 0.240 1.958 0.327
C 0.343 0.433 0.231
C -0.996 -0.214 -0.005
C -1.756 0.104 -1.133
C -2.994 -0.480 -1.348
C -3.495 -1.401 -0.425
C -4.777 -2.005 -0.640
N -5.815 -2.490 -0.813
C -2.748 -1.730 0.706
C -1.510 -1.136 0.906
H 3.115 -2.817 0.785
H 3.402 -1.070 0.854
H 1.946 -1.774 1.604
H 0.900 0.153 -1.834
H 3.440 0.563 -1.384
H 3.643 2.544 -0.037
H 1.546 3.643 0.665
H 1.740 2.354 1.827
H -0.034 2.363 -0.651
H -0.555 2.230 1.023
H 0.724 0.074 1.192
H -1.380 0.818 -1.855
H -3.577 -0.230 -2.223
H -3.138 -2.445 1.416
H -0.929 -1.396 1.781

Vibrational wavenumbers, cm⁻¹: 30, 35, 54, 82, 102, 126, 155, 165, 210, 220, 241, 276, 322, 356, 402, 407, 442, 494, 502, 550, 553, 569, 654, 660, 708, 729, 745, 768, 790, 845, 851, 853, 887, 937, 964, 974, 977, 986, 988, 994, 1012, 1040, 1057, 1096, 1101, 1129, 1180, 1199, 1211, 1222, 1223, 1244, 1253, 1287, 1306, 1328, 1348, 1354, 1368, 1378, 1392, 1418, 1446, 1475, 1484, 1493, 1496, 1548, 1612, 1660, 1695, 2279, 3018, 3022, 3029, 3039, 3043, 3071, 3087, 3128, 3144, 3157, 3178, 3180, 3180, 3208, 3209
Zero-point energy: 6.920 eV
Entropy at 298.15 K (vibrations below 60 cm^-1 counted as 60): 517.7 J/(mol K)
Rotational constants (GHz): 0.956, 0.264, 0.232